Computed bond dissociation enthalpies of C#CCC(=O)C=CCC#N (isolated molecules, 298.15 K, machine-learned potential, ±0.02 eV):

bond,radicals formed,bond dissociation enthalpy (eV)
C-C,[C]#C + [CH2]C(=O)C=CCC#N,5.075
C-C,C#C[CH2] + N#CCC=C[C]=O,3.118
C-C,C#CC[C]=O + [CH]=CCC#N,4.251
C-C,[CH]=CC(=O)CC#C + [CH2]C#N,4.083
C-C,C#CCC(=O)C=C[CH2] + [C]#N,4.412
C-H,[C]#CCC(=O)C=CCC#N + [H] (hydrogen atom),5.805
C-H,C#C[CH]C(=O)C=CCC#N + [H] (hydrogen atom),3.675
C-H,C#CCC(=O)[C]=CCC#N + [H] (hydrogen atom),4.766
C-H,C#CCC(=O)C=[C]CC#N + [H] (hydrogen atom),4.805
C-H,C#CCC(=O)C=C[CH]C#N + [H] (hydrogen atom),3.458